Isomers of C5H8O4 (computed, isolated molecules, 298.15 K, ±0.19 kcal/mol)

isomer	enthalpy above the lowest of these (kcal/mol)
CC(=O)O/C=C/C(O)O	0.0
CC(=O)O/C=C\C(O)O	0.9